Computed conformers of O[C@H]1CCCC[C@H]2[C@@H](CN3CCCNC3)CCC[C@H]3CCCN[C@]312 (gas phase, atoms numbered as in the SMILES, hydrogens last, ±0.004 eV):

conformer: shape | ΔE (eV)
1: H25-O1-C2-C3 -56°; C7-C8-C9-N10 -50°; C8-C9-N10-C11 173°; C9 on N10 equatorial; C18 on C19 equatorial; C2 on C24 axial; C7 on C24 equatorial | 0.000
2: H25-O1-C2-C3 55°; C7-C8-C9-N10 -67°; C8-C9-N10-C11 154°; C9 on N10 equatorial; C18 on C19 equatorial; C2 on C24 axial; C7 on C24 equatorial | 0.022
3: H25-O1-C2-C3 58°; C7-C8-C9-N10 -49°; C8-C9-N10-C11 -63°; C9 on N10 axial; C18 on C19 equatorial; C2 on C24 axial; C7 on C24 equatorial | 0.082
4: H25-O1-C2-C3 57°; C7-C8-C9-N10 -109°; C8-C9-N10-C11 -173°; C9 on N10 axial; C18 on C19 equatorial; C2 on C24 axial; C7 on C24 equatorial | 0.181
5: H25-O1-C2-C3 58°; C7-C8-C9-N10 -125°; C8-C9-N10-C11 -66°; C9 on N10 axial; C18 on C19 equatorial; C2 on C24 axial; C7 on C24 equatorial | 0.262